Computed conformers (gas phase, atoms numbered as in the SMILES, hydrogens last, machine-learned potential, ±0.1 kcal/mol)

CN(CCCO)c1c(C(C)(C)C)cnc(S(C)(=O)=O)c1C(=O)O:

| conformer | shape | ΔE (kcal/mol) |
| --- | --- | --- |
| 1 | C1-N2-C3-C4 180°; N2-C3-C4-C5 73°; C3-C4-C5-O6 57°; C4-C5-O6-H33 -58°; C1-N2-C7-C8 -118°; hydrogen bond O6-H···O22 1.91 Å | 0.00 |
| 2 | C1-N2-C3-C4 -75°; N2-C3-C4-C5 179°; C3-C4-C5-O6 65°; C4-C5-O6-H33 -77°; C1-N2-C7-C8 99° | 0.02 |
| 3 | C1-N2-C3-C4 -179°; N2-C3-C4-C5 177°; C3-C4-C5-O6 178°; C4-C5-O6-H33 178°; C1-N2-C7-C8 -102° | 1.83 |
| 4 | C1-N2-C3-C4 -72°; N2-C3-C4-C5 -173°; C3-C4-C5-O6 -176°; C4-C5-O6-H33 -64°; C1-N2-C7-C8 99° | 1.96 |
| 5 | C1-N2-C3-C4 60°; N2-C3-C4-C5 168°; C3-C4-C5-O6 57°; C4-C5-O6-H33 61°; C1-N2-C7-C8 -125° | 2.11 |

N#Cc1ccc(C(=C=O)Cc2ccco2)cc1:

| conformer | shape | ΔE (kcal/mol) |
| --- | --- | --- |
| 1 | C5-C6-C7-C8 0°; C6-C7-C10-C11 71°; C7-C10-C11-C12 16° | 0.00 |
| 2 | C5-C6-C7-C8 -3°; C6-C7-C10-C11 71°; C7-C10-C11-C12 -124° | 0.36 |
| 3 | C5-C6-C7-C8 179°; C6-C7-C10-C11 -69°; C7-C10-C11-C12 126° | 0.37 |
| 4 | C5-C6-C7-C8 -2°; C6-C7-C10-C11 -69°; C7-C10-C11-C12 122° | 0.38 |